## Interaction energies of CP(C)CC#N and Oc1ccccc1 (phenol), N···H (calculated, gas phase, molecules kept rigid in the shapes that they have in contact, zero with the same shapes far apart, from a machine-learned potential, ±0.1 kcal/mol)

| distance (Å) | interaction energy (kcal/mol) |
| --- | --- |
| 1.67 | -4.8 |
| 1.87 | -8.2 |
| 2.07 | -9.0 |
| 2.27 | -8.6 |
| 2.47 | -7.6 |
| 2.77 | -6.1 |
| 3.07 | -4.7 |
| 3.57 | -3.1 |
| 4.07 | -2.0 |
| 5.07 | -0.9 |
| 6.07 | -0.5 |
| 8.07 | -0.2 |